# Binding of pairs of molecules (calculated, gas phase, best geometry found, against the relaxed molecules far apart, ±0.4 kJ/mol)

pair,interaction energy (kJ/mol)
FC(F)CCCl with CBr (bromomethane),-12
C[SiH2]C(F)F with CNC (dimethylamine),-18
C[C@@H](F)CN with C1CCOC1 (tetrahydrofuran),-20
C#C/C=C/CS with COC (dimethyl ether),-21
N#CCC=N with Fc1ccccc1 (fluorobenzene),-22
Clc1cnco1 with CN(C)C (trimethylamine),-23
CC(C)[C@@H](C)O with Cc1ccccc1 (toluene),-24
CN(C)CO[SiH3] with c1cc[nH]c1 (pyrrole),-26
CC(=C=O)CF with OC=O,-27
CC#C[SiH3] with O=c1cc[nH]c(=O)[nH]1 (uracil),-32
C[NH3+] (methylammonium) with Cl (hydrogen chloride),-32
Clc1cc[nH]n1 with N (ammonia),-38